Calculated conformers (gas phase, atoms numbered as in the SMILES, hydrogens last, from a machine-learned potential, ±0.004 eV):

**CC(C)c1ccn(CCO[Si](C)(C)C)c1**

conformer: shape, energy above the lowest (eV)
1: C1-C2-C4-C5 67°; C6-N7-C8-C9 -90°; N7-C8-C9-O10 65°; C8-C9-O10-Si11 -125°; C9-O10-Si11-C12 -74°, 0.000
2: C1-C2-C4-C5 -67°; C6-N7-C8-C9 -87°; N7-C8-C9-O10 -65°; C8-C9-O10-Si11 124°; C9-O10-Si11-C12 -41°, 0.001
3: C1-C2-C4-C5 -92°; C6-N7-C8-C9 -89°; N7-C8-C9-O10 -65°; C8-C9-O10-Si11 124°; C9-O10-Si11-C12 80°, 0.009
4: C1-C2-C4-C5 -114°; C6-N7-C8-C9 -87°; N7-C8-C9-O10 -65°; C8-C9-O10-Si11 124°; C9-O10-Si11-C12 -164°, 0.017

**C=C[C@H]1C(=O)NC(=O)[C@H]1[N+](=O)[O-]**

1: C1-C2-C3-C4 124°; C7-C9-N10-O11 52°, 0.000
2: C1-C2-C3-C4 -16°; C7-C9-N10-O11 42°, 0.029

**C=C[C@H]1C(=O)NC(=O)[C@@H]1[N+](=O)[O-]**

1: C1-C2-C3-C4 -140°; C7-C9-N10-O11 -64°, 0.000
2: C1-C2-C3-C4 4°; C7-C9-N10-O11 -61°, 0.054

**NC(=O)[C@H](N)C(=O)NCOC(F)(F)F**

1: H15-N1-C2-O3 8°; N1-C2-C4-N5 175°; C2-C4-N5-H18 6°; C2-C4-C6-O7 -62°; C4-C6-N8-C9 175°; hydrogen bond N1-H···O7 2.04 Å; hydrogen bond N5-H···O3 2.07 Å; hydrogen bond N8-H···N5 2.10 Å, 0.000
2: H15-N1-C2-O3 8°; N1-C2-C4-N5 176°; C2-C4-N5-H18 123°; C2-C4-C6-O7 -62°; C4-C6-N8-C9 175°; hydrogen bond N1-H···O7 2.05 Å; hydrogen bond N5-H···O3 2.06 Å; hydrogen bond N8-H···N5 2.10 Å, 0.033
3: H15-N1-C2-O3 -179°; N1-C2-C4-N5 4°; C2-C4-N5-H18 -132°; C2-C4-C6-O7 135°; C4-C6-N8-C9 175°; hydrogen bond N5-H···O7 2.08 Å; hydrogen bond N8-H···O3 1.95 Å, 0.037
4: H15-N1-C2-O3 167°; N1-C2-C4-N5 173°; C2-C4-N5-H18 125°; C2-C4-C6-O7 -62°; C4-C6-N8-C9 -175°; hydrogen bond N1-H···O7 2.03 Å; hydrogen bond N5-H···O3 2.05 Å; hydrogen bond N8-H···N5 2.10 Å, 0.039
5: H15-N1-C2-O3 -1°; N1-C2-C4-N5 6°; C2-C4-N5-H18 -135°; C2-C4-C6-O7 139°; C4-C6-N8-C9 -174°; hydrogen bond N5-H···O7 2.08 Å; hydrogen bond N8-H···O3 1.98 Å, 0.045

**C=C/C=C(/C(=O)F)[N+](=O)[O-]**

1: C1-C2-C3-C4 -180°; C3-C4-C5-O6 -180°; C3-C4-N8-O9 -90°, 0.000
2: C1-C2-C3-C4 -35°; C3-C4-C5-O6 178°; C3-C4-N8-O9 -84°, 0.140